Heats of reaction, computed (isolated molecules, 298.15 K, ±0.6 kcal/mol)

reaction: type, heat of reaction (kcal/mol)
NC(=O)CSSCC=O + C → CCSSCC=O + NC=O: exchange of groups with methane, 9.9
CSc1c[nH]c2cc(C(C)(C)C)ccc12 + ClCl → CC(C)(C)c1ccc2c(SCCl)c[nH]c2c1 + Cl: chlorination of a saturated carbon, -28.1
CCN1CCN(S)CC1 + ClCl → SN1CCN(CCCl)CC1 + Cl: chlorination of a saturated carbon, -27.3
COC(=O)Nc1c(Cn2ccnc2N)cc(N)nc1F + O → CO + Nc1cc(Cn2ccnc2N)c(NC(=O)O)c(F)n1: hydrolysis of the C(=O)-O bond, 3.9
CC(C)(C)C=CC=CN + ClCl → CC(C)(C=CC=CN)CCl + Cl: chlorination of a saturated carbon, -29.1
C=Cc1ccc(C)nn1 + C → C=C + Cc1ccc(C)nn1: exchange of groups with methane, 6.2